Reaction thermochemistry (computed, isolated molecules, 298.15 K, ±3 kJ/mol)

reaction	type	reaction enthalpy (kJ/mol)	Gibbs energy of reaction (kJ/mol)
N#CN(N)c1ncn[nH]1 + nitric acid, O[N+](=O)[O-] = N#CN(N)c1nc([N+](=O)[O-])n[nH]1 + water, O	nitration of the aromatic ring with nitric acid	-86	-81
N#CN(N)c1ncn[nH]1 + water, O = NC(=O)N(N)c1ncn[nH]1	addition of water to the C≡N bond	-179	-128